Proton affinities (calculated, isolated molecules, 298.15 K, machine-learned potential, ±2 kJ/mol)

O=C(COC(F)(F)F)c1ccccc1

{"ion_formed": "[OH+]=C(COC(F)(F)F)c1ccccc1", "atom": "O", "proton_affinity_kj_per_mol": 848.2}

O=C(COc1ccccc1)C(F)(F)F

{"ion_formed": "O=C(C[OH+]c1ccccc1)C(F)(F)F", "atom": "O", "proton_affinity_kj_per_mol": 774.0}
{"ion_formed": "[OH+]=C(COc1ccccc1)C(F)(F)F", "atom": "O", "proton_affinity_kj_per_mol": 755.0}

O=C(COc1ccccc1)c1ccccc1

{"ion_formed": "[OH+]=C(COc1ccccc1)c1ccccc1", "atom": "O", "proton_affinity_kj_per_mol": 847.9}